Computed geometry and vibrations (gas phase, Å, at the energy minimum):

CC(=O)N[N@@]1C[C@H]1Br, C4H7BrN2O

15
C4H7BrN2O
N -0.646 0.448 -0.390
N -0.078 -0.662 0.236
H 1.699 1.279 0.897
H 1.003 2.894 1.168
O -0.405 2.618 -0.898
C -0.860 -1.897 0.179
C -0.110 1.699 -0.163
H -0.892 -2.472 1.093
H -1.030 0.320 -1.319
Br 0.291 -1.660 -2.493
C 0.779 1.841 1.041
H -1.772 -1.867 -0.402
H 0.292 1.442 1.928
C 0.400 -1.763 -0.592
H 1.328 -2.219 -0.284

Harmonic vibrations (cm^-1): 32, 77, 130, 159, 206, 290, 388, 477, 491, 524, 558, 605, 636, 803, 861, 902, 1000, 1029, 1061, 1068, 1114, 1141, 1177, 1270, 1309, 1349, 1414, 1462, 1477, 1486, 1503, 1771, 3065, 3125, 3139, 3179, 3204, 3226, 3515
Zero-point energy: 3.113 eV
Entropy at 298.15 K (vibrations below 60 cm^-1 counted as 60): 394.7 J/(mol K)
Rotational constants (GHz): 2.540, 0.775, 0.656

CC(=O)N[N@@]1C[C@@H]1C, C5H10N2O

18
C5H10N2O
N -0.011 1.006 0.086
H -1.231 2.362 1.231
H -0.454 -1.121 -3.177
C -1.245 1.359 0.831
H 1.536 0.013 2.343
H -2.177 1.025 0.400
C 0.519 -0.916 -1.238
H -0.648 -0.684 1.255
H 0.923 1.666 2.484
C 0.639 0.615 2.477
H -0.597 0.677 -1.826
H 0.189 0.369 3.438
H 1.303 -1.369 -3.157
O 1.267 -1.361 -0.392
C 0.377 -1.532 -2.609
H 0.241 -2.604 -2.493
N -0.310 0.156 -1.013
C -0.320 0.340 1.362

Harmonic vibrations (cm^-1): 64, 91, 118, 142, 208, 288, 351, 364, 434, 488, 546, 622, 648, 777, 824, 899, 944, 973, 1015, 1054, 1062, 1099, 1110, 1133, 1203, 1208, 1257, 1292, 1403, 1404, 1445, 1479, 1488, 1493, 1502, 1509, 1514, 1763, 3046, 3057, 3124, 3134, 3138, 3139, 3153, 3183, 3238, 3602
Zero-point energy: 4.155 eV
Entropy at 298.15 K (vibrations below 60 cm^-1 counted as 60): 386.9 J/(mol K)
Rotational constants (GHz): 4.349, 1.354, 1.097

CC(=O)N[N@@]1C[C@@H]1C#N, C5H7N3O

16
C5H7N3O
C 0.768 1.740 0.267
H -0.806 0.758 1.426
O -1.540 0.250 -0.683
C -1.048 -1.844 -1.736
H -1.349 -1.498 -2.722
H 1.607 2.408 0.390
H -0.214 -2.535 -1.836
N 0.533 -0.624 -0.384
C 0.247 0.989 1.450
H -1.894 -2.360 -1.289
N 1.111 0.336 0.455
C 0.839 1.146 2.757
H 1.145 -1.403 -0.537
H 0.026 1.988 -0.475
C -0.730 -0.638 -0.890
N 1.306 1.286 3.806

Harmonic vibrations (cm^-1): 52, 87, 97, 155, 206, 227, 335, 386, 423, 439, 526, 539, 642, 674, 807, 828, 901, 959, 1008, 1046, 1059, 1111, 1119, 1144, 1189, 1237, 1321, 1398, 1410, 1479, 1482, 1496, 1531, 1743, 2299, 3062, 3150, 3151, 3153, 3213, 3265, 3668
Zero-point energy: 3.349 eV
Entropy at 298.15 K (vibrations below 60 cm^-1 counted as 60): 396.5 J/(mol K)
Rotational constants (GHz): 4.487, 0.858, 0.844

CC(=O)N[N@@]1C[C@@H]1C(C)C, C7H14N2O

24
C7H14N2O
N 1.623 -0.964 -0.370
H -2.862 2.681 -0.235
H 2.930 -2.910 1.504
H 2.718 -3.236 -0.225
H -2.158 0.137 1.394
N 1.145 0.375 -0.302
H -2.946 1.054 -0.904
C -0.290 0.448 -0.628
C -1.082 1.496 0.104
C 1.315 -1.825 0.654
H -1.977 2.288 -1.712
H 0.906 1.862 -1.846
H 2.569 -1.005 -0.716
C -2.285 1.906 -0.738
H -2.041 1.786 2.017
H 0.892 0.130 -2.461
C 0.706 0.819 -1.650
C -1.502 1.004 1.481
H -0.773 -0.514 -0.755
H 1.583 -3.908 0.965
O 0.396 -1.635 1.423
H -0.425 2.362 0.225
C 2.196 -3.049 0.711
H -0.637 0.700 2.065

Harmonic vibrations (cm^-1): 42, 70, 78, 108, 129, 193, 226, 237, 289, 295, 359, 397, 456, 462, 506, 548, 619, 656, 788, 851, 875, 927, 934, 956, 981, 997, 1014, 1055, 1069, 1102, 1116, 1160, 1189, 1202, 1235, 1249, 1291, 1321, 1352, 1402, 1405, 1425, 1444, 1477, 1489, 1493, 1496, 1498, 1509, 1515, 1519, 1765, 3028, 3032, 3036, 3054, 3100, 3106, 3113, 3132, 3136, 3141, 3160, 3160, 3235, 3599
Zero-point energy: 5.691 eV
Entropy at 298.15 K (vibrations below 60 cm^-1 counted as 60): 443.0 J/(mol K)
Rotational constants (GHz): 2.528, 0.800, 0.652

CC(=O)N[N@@]1C[C@@H]1C(F)(F)F, C5H7F3N2O

18
C5H7F3N2O
C 1.447 0.082 0.736
H 0.110 -0.162 2.489
C -2.288 -0.649 -2.129
H 0.015 -1.491 1.226
F 1.776 1.797 2.313
H -1.545 -0.545 -2.917
H -2.746 -1.632 -2.191
F 2.763 1.987 0.407
N -0.409 -0.003 -0.743
N 0.079 0.552 0.473
C 2.354 1.110 1.332
H -3.069 0.096 -2.272
H 1.916 -0.523 -0.027
O -2.308 -0.757 0.265
C -1.709 -0.472 -0.749
F 3.449 0.524 1.833
C 0.314 -0.488 1.482
H -0.150 0.573 -1.529

Harmonic vibrations (cm^-1): 52, 53, 75, 92, 136, 177, 239, 277, 372, 405, 424, 490, 544, 567, 575, 620, 658, 692, 802, 866, 909, 964, 999, 1014, 1056, 1091, 1103, 1136, 1180, 1200, 1208, 1249, 1286, 1320, 1405, 1464, 1479, 1492, 1502, 1516, 1776, 3058, 3140, 3158, 3168, 3194, 3271, 3595
Zero-point energy: 3.536 eV
Entropy at 298.15 K (vibrations below 60 cm^-1 counted as 60): 437.2 J/(mol K)
Rotational constants (GHz): 2.922, 0.514, 0.484

CC(=O)N[N@@]1C[C@@H]1C1CC1, C7H12N2O

22
C7H12N2O
C -0.185 1.969 0.555
C 0.882 -0.840 -0.013
O -0.688 1.280 1.418
N 0.440 1.441 -0.549
C -0.147 3.476 0.625
H -1.349 -1.891 -1.251
N 0.159 0.092 -0.898
H -1.605 -1.032 1.071
C 1.390 -0.581 -1.374
H -1.146 -3.598 -0.624
H 0.081 3.768 1.646
H 1.418 -0.353 0.791
C -1.197 -2.024 0.952
H -1.137 3.857 0.378
H 0.583 3.913 -0.052
H 2.265 0.043 -1.485
H 0.496 2.037 -1.359
H 0.828 -2.880 0.703
C 0.172 -2.099 0.342
H 1.206 -1.305 -2.154
H -1.442 -2.732 1.729
C -1.025 -2.540 -0.450

Harmonic vibrations (cm^-1): 58, 67, 85, 114, 135, 200, 234, 344, 387, 426, 487, 536, 540, 621, 657, 736, 792, 828, 851, 877, 913, 954, 963, 1011, 1055, 1060, 1068, 1072, 1089, 1117, 1124, 1136, 1155, 1200, 1208, 1226, 1253, 1292, 1391, 1402, 1444, 1468, 1478, 1492, 1496, 1512, 1519, 1764, 3055, 3134, 3138, 3147, 3151, 3158, 3160, 3172, 3238, 3238, 3251, 3601
Zero-point energy: 5.101 eV
Entropy at 298.15 K (vibrations below 60 cm^-1 counted as 60): 422.2 J/(mol K)
Rotational constants (GHz): 2.561, 0.895, 0.730